# Computed conformers (isolated molecules, atoms numbered as in the SMILES, hydrogens last, ±0.004 eV)

## N#Cc1cccc(/C=C\CCN)c1

{"conformer": "1", "shape": "C6-C7-C8-C9 41°; C8-C9-C10-C11 -114°; C9-C10-C11-N12 63°; C10-C11-N12-H23 176°", "energy_above_the_lowest_ev": 0.000}
{"conformer": "2", "shape": "C6-C7-C8-C9 -140°; C8-C9-C10-C11 -108°; C9-C10-C11-N12 -177°; C10-C11-N12-H23 176°", "energy_above_the_lowest_ev": 0.062}
{"conformer": "3", "shape": "C6-C7-C8-C9 138°; C8-C9-C10-C11 -125°; C9-C10-C11-N12 65°; C10-C11-N12-H23 -55°", "energy_above_the_lowest_ev": 0.063}
{"conformer": "4", "shape": "C6-C7-C8-C9 -43°; C8-C9-C10-C11 -125°; C9-C10-C11-N12 65°; C10-C11-N12-H23 -56°", "energy_above_the_lowest_ev": 0.068}

## N#Cc1cccc(/C=C/CCl)c1

{"conformer": "1", "shape": "C6-C7-C8-C9 -15°; C8-C9-C10-Cl11 -117°", "energy_above_the_lowest_ev": 0.000}
{"conformer": "2", "shape": "C6-C7-C8-C9 7°; C8-C9-C10-Cl11 -119°", "energy_above_the_lowest_ev": 0.002}
{"conformer": "3", "shape": "C6-C7-C8-C9 -169°; C8-C9-C10-Cl11 116°", "energy_above_the_lowest_ev": 0.003}